Binding of pairs of molecules, computed (gas phase, best geometry found, against the relaxed molecules far apart, ±0.4 kJ/mol):

pair: energy gained on contact (kJ/mol), closest contact
C[N+](C)(C)C with CS(C)=O: 84, H···O 2.21 Å
[SiH3]c1cncs1 with C=C: 11, N···H 2.65 Å
CSC1CCC1 with CC: 9, H···H 2.57 Å

17
[SiH3]c1cncs1 and C=C, energy gained on contact 11 kJ/mol
Si 2.330 0.739 1.707
C 0.651 1.015 0.972
C 0.359 1.276 -0.344
N -0.962 1.446 -0.666
C -1.696 1.315 0.401
S -0.828 0.984 1.846
H 2.426 -0.608 2.297
H 2.603 1.736 2.757
H 3.303 0.882 0.610
H 1.100 1.348 -1.125
H -2.771 1.401 0.403
C -0.905 -2.151 -0.879
C -1.267 -1.694 -2.076
H -0.806 -3.209 -0.684
H -0.696 -1.476 -0.060
H -1.365 -0.634 -2.264
H -1.473 -2.370 -2.895

24
CSC1CCC1 and CC, energy gained on contact 9 kJ/mol
C -1.787 1.697 -1.582
S -0.206 0.833 -1.606
C 0.172 0.921 0.143
C 1.536 0.346 0.574
C 1.627 1.489 1.610
C 0.585 2.269 0.778
H -2.504 1.166 -0.958
H -1.663 2.715 -1.217
H -2.159 1.728 -2.602
H -0.637 0.456 0.709
H 1.559 -0.682 0.927
H 2.274 0.474 -0.219
H 1.221 1.183 2.573
H 2.598 1.953 1.763
H 1.064 2.904 0.035
H -0.179 2.834 1.307
C 0.120 -3.031 -0.735
C -0.995 -2.543 0.179
H 0.798 -2.219 -0.992
H 0.702 -3.821 -0.262
H -0.282 -3.426 -1.666
H -1.689 -3.346 0.421
H -1.558 -1.741 -0.297
H -0.596 -2.158 1.117